## Computed bond strengths (isolated molecules, 298.15 K, ±2 kJ/mol)

### CC(=O)C(O)C(=O)OCC#N

bond: radicals formed; bond dissociation enthalpy (kJ/mol)
C-C: methyl radical, [CH3] + N#CCOC(=O)C(O)[C]=O; 370
C-C: acetyl radical, C[C]=O + N#CCOC(=O)[CH]O; 281
C-O: CC(=O)[CH]C(=O)OCC#N + hydroxyl radical, [OH]; 368
C-C: CC(=O)[CH]O + N#CCO[C]=O; 308
C-O: CC(=O)C(O)[C]=O + N#CC[O]; 415
C-O: CC(=O)C(O)C([O])=O + [CH2]C#N; 324
C-C: [CH2]OC(=O)C(O)C(C)=O + [C]#N; 480
C-H: [CH2]C(=O)C(O)C(=O)OCC#N + hydrogen atom, [H]; 403
C-H: CC(=O)[C](O)C(=O)OCC#N + hydrogen atom, [H]; 326
O-H: CC(=O)C([O])C(=O)OCC#N + hydrogen atom, [H]; 457
C-H: CC(=O)C(O)C(=O)O[CH]C#N + hydrogen atom, [H]; 385

### CN(C)C1CN(C(N)=O)CCO1

C-N: methyl radical, [CH3] + C[N]C1CN(C(N)=O)CCO1; 333
C-N: C[N]C + NC(=O)N1C[CH]OCC1; 341
C-N: CN(C)C1C[N]CCO1 + N[C]=O; 371
C-N: CN(C)C1CN([C]=O)CCO1 + amino radical, [NH2]; 397
C-H: [CH2]N(C)C1CN(C(N)=O)CCO1 + hydrogen atom, [H]; 394
C-H: CN(C)[C]1CN(C(N)=O)CCO1 + hydrogen atom, [H]; 393
C-H: CN(C)C1[CH]N(C(N)=O)CCO1 + hydrogen atom, [H]; 388
N-H: CN(C)C1CN(C([NH])=O)CCO1 + hydrogen atom, [H]; 447
C-H: CN(C)C1CN(C(N)=O)[CH]CO1 + hydrogen atom, [H]; 389
C-H: CN(C)C1CN(C(N)=O)C[CH]O1 + hydrogen atom, [H]; 406